# Computed bond lengths and angles (gas phase, atoms numbered as in the SMILES, hydrogens last)

## FC(F)[C@@H]1CCOC1

{"bond": "F1-C2", "length_angstrom": 1.361}
{"bond": "C2-F3", "length_angstrom": 1.361}
{"bond": "C2-C4", "length_angstrom": 1.504}
{"bond": "C4-C5", "length_angstrom": 1.543}
{"bond": "C5-C6", "length_angstrom": 1.531}
{"bond": "C6-O7", "length_angstrom": 1.419}
{"bond": "O7-C8", "length_angstrom": 1.416}
{"bond": "C8-C4", "length_angstrom": 1.534}

{"angle": "F1-C2-F3", "value_degrees": 106.7}
{"angle": "F1-C2-C4", "value_degrees": 110.3}
{"angle": "F3-C2-C4", "value_degrees": 110.2}
{"angle": "C2-C4-C5", "value_degrees": 111.1}
{"angle": "C2-C4-C8", "value_degrees": 110.8}
{"angle": "C5-C4-C8", "value_degrees": 103.1}
{"angle": "C4-C5-C6", "value_degrees": 103.3}
{"angle": "C5-C6-O7", "value_degrees": 105.1}
{"angle": "C6-O7-C8", "value_degrees": 104.6}
{"angle": "O7-C8-C4", "value_degrees": 105.2}

## CSCOC(=O)[C@@H](O)CO

{"bond": "C1-S2", "length_angstrom": 1.803}
{"bond": "S2-C3", "length_angstrom": 1.785}
{"bond": "C3-O4", "length_angstrom": 1.438}
{"bond": "O4-C5", "length_angstrom": 1.336}
{"bond": "C5=O6", "length_angstrom": 1.205}
{"bond": "C5-C7", "length_angstrom": 1.515}
{"bond": "C7-O8", "length_angstrom": 1.407}
{"bond": "C7-C9", "length_angstrom": 1.519}
{"bond": "C9-O10", "length_angstrom": 1.410}

{"angle": "C1-S2-C3", "value_degrees": 98.7}
{"angle": "S2-C3-O4", "value_degrees": 112.9}
{"angle": "C3-O4-C5", "value_degrees": 115.3}
{"angle": "O4-C5-O6", "value_degrees": 125.1}
{"angle": "O4-C5-C7", "value_degrees": 112.2}
{"angle": "O6-C5-C7", "value_degrees": 122.8}
{"angle": "C5-C7-O8", "value_degrees": 108.9}
{"angle": "C5-C7-C9", "value_degrees": 111.6}
{"angle": "O8-C7-C9", "value_degrees": 108.5}
{"angle": "C7-C9-O10", "value_degrees": 110.6}

## CC#CC[C@@H](CN)[Si](C)(C)C

{"bond": "C1-C2", "length_angstrom": 1.460}
{"bond": "C2#C3", "length_angstrom": 1.207}
{"bond": "C3-C4", "length_angstrom": 1.464}
{"bond": "C4-C5", "length_angstrom": 1.540}
{"bond": "C5-C6", "length_angstrom": 1.527}
{"bond": "C6-N7", "length_angstrom": 1.465}
{"bond": "C5-Si8", "length_angstrom": 1.894}
{"bond": "Si8-C9", "length_angstrom": 1.868}
{"bond": "Si8-C10", "length_angstrom": 1.873}
{"bond": "Si8-C11", "length_angstrom": 1.869}

{"angle": "C1-C2-C3", "value_degrees": 179.8}
{"angle": "C2-C3-C4", "value_degrees": 178.4}
{"angle": "C3-C4-C5", "value_degrees": 112.9}
{"angle": "C4-C5-C6", "value_degrees": 111.0}
{"angle": "C4-C5-Si8", "value_degrees": 114.3}
{"angle": "C6-C5-Si8", "value_degrees": 111.8}
{"angle": "C5-C6-N7", "value_degrees": 110.9}
{"angle": "C5-Si8-C9", "value_degrees": 109.3}
{"angle": "C5-Si8-C10", "value_degrees": 107.6}
{"angle": "C5-Si8-C11", "value_degrees": 111.6}
{"angle": "C9-Si8-C10", "value_degrees": 109.6}
{"angle": "C9-Si8-C11", "value_degrees": 110.0}
{"angle": "C10-Si8-C11", "value_degrees": 108.7}

## C=C[C@@H]([C@H]1CO1)[S@@](C)=O

{"bond": "C1=C2", "length_angstrom": 1.333}
{"bond": "C2-C3", "length_angstrom": 1.486}
{"bond": "C3-C4", "length_angstrom": 1.505}
{"bond": "C4-C5", "length_angstrom": 1.461}
{"bond": "C5-O6", "length_angstrom": 1.432}
{"bond": "C3-S7", "length_angstrom": 1.854}
{"bond": "S7-C8", "length_angstrom": 1.794}
{"bond": "S7=O9", "length_angstrom": 1.480}
{"bond": "O6-C4", "length_angstrom": 1.431}

{"angle": "C1-C2-C3", "value_degrees": 122.8}
{"angle": "C2-C3-C4", "value_degrees": 115.6}
{"angle": "C2-C3-S7", "value_degrees": 111.9}
{"angle": "C4-C3-S7", "value_degrees": 108.4}
{"angle": "C3-C4-C5", "value_degrees": 122.1}
{"angle": "C3-C4-O6", "value_degrees": 116.8}
{"angle": "C5-C4-O6", "value_degrees": 59.3}
{"angle": "C4-C5-O6", "value_degrees": 59.3}
{"angle": "C5-O6-C4", "value_degrees": 61.4}
{"angle": "C3-S7-C8", "value_degrees": 98.3}
{"angle": "C3-S7-O9", "value_degrees": 106.6}
{"angle": "C8-S7-O9", "value_degrees": 106.7}

## NC(=O)c1ccccc1C#C[C@@]1(C(=O)c2conn2)S[C@H]1O

{"bond": "N1-C2", "length_angstrom": 1.358}
{"bond": "C2=O3", "length_angstrom": 1.219}
{"bond": "C2-C4", "length_angstrom": 1.497}
{"bond": "C4:C5", "length_angstrom": 1.394}
{"bond": "C5:C6", "length_angstrom": 1.389}
{"bond": "C6:C7", "length_angstrom": 1.390}
{"bond": "C7:C8", "length_angstrom": 1.387}
{"bond": "C8:C9", "length_angstrom": 1.399}
{"bond": "C9-C10", "length_angstrom": 1.425}
{"bond": "C10#C11", "length_angstrom": 1.208}
{"bond": "C11-C12", "length_angstrom": 1.431}
{"bond": "C12-C13", "length_angstrom": 1.509}
{"bond": "C13=O14", "length_angstrom": 1.211}
{"bond": "C13-C15", "length_angstrom": 1.471}
{"bond": "C15:C16", "length_angstrom": 1.360}
{"bond": "C16:O17", "length_angstrom": 1.316}
{"bond": "O17:N18", "length_angstrom": 1.468}
{"bond": "N18:N19", "length_angstrom": 1.243}
{"bond": "C12-S20", "length_angstrom": 1.843}
{"bond": "S20-C21", "length_angstrom": 1.852}
{"bond": "C21-O22", "length_angstrom": 1.352}
{"bond": "C9:C4", "length_angstrom": 1.406}
{"bond": "C21-C12", "length_angstrom": 1.491}
{"bond": "N19:C15", "length_angstrom": 1.380}

{"angle": "N1-C2-O3", "value_degrees": 121.7}
{"angle": "N1-C2-C4", "value_degrees": 115.0}
{"angle": "O3-C2-C4", "value_degrees": 123.2}
{"angle": "C2-C4-C5", "value_degrees": 120.1}
{"angle": "C2-C4-C9", "value_degrees": 120.4}
{"angle": "C5-C4-C9", "value_degrees": 119.4}
{"angle": "C4-C5-C6", "value_degrees": 120.8}
{"angle": "C5-C6-C7", "value_degrees": 119.7}
{"angle": "C6-C7-C8", "value_degrees": 120.1}
{"angle": "C7-C8-C9", "value_degrees": 120.7}
{"angle": "C8-C9-C10", "value_degrees": 119.7}
{"angle": "C8-C9-C4", "value_degrees": 119.2}
{"angle": "C10-C9-C4", "value_degrees": 121.1}
{"angle": "C9-C10-C11", "value_degrees": 178.5}

## CC(C)(C)COCOCN

{"bond": "C1-C2", "length_angstrom": 1.526}
{"bond": "C2-C3", "length_angstrom": 1.527}
{"bond": "C2-C4", "length_angstrom": 1.526}
{"bond": "C2-C5", "length_angstrom": 1.522}
{"bond": "C5-O6", "length_angstrom": 1.420}
{"bond": "O6-C7", "length_angstrom": 1.401}
{"bond": "C7-O8", "length_angstrom": 1.395}
{"bond": "O8-C9", "length_angstrom": 1.431}
{"bond": "C9-N10", "length_angstrom": 1.431}

{"angle": "C1-C2-C3", "value_degrees": 109.6}
{"angle": "C1-C2-C4", "value_degrees": 109.8}
{"angle": "C1-C2-C5", "value_degrees": 107.4}
{"angle": "C3-C2-C4", "value_degrees": 109.9}
{"angle": "C3-C2-C5", "value_degrees": 110.0}
{"angle": "C4-C2-C5", "value_degrees": 110.0}
{"angle": "C2-C5-O6", "value_degrees": 109.9}
{"angle": "C5-O6-C7", "value_degrees": 112.8}
{"angle": "O6-C7-O8", "value_degrees": 114.1}
{"angle": "C7-O8-C9", "value_degrees": 113.7}
{"angle": "O8-C9-N10", "value_degrees": 116.2}